Bond dissociation enthalpies of c1nnc2oncc2n1, calculated (gas phase, 298.15 K, ±0.02 eV):

bond: radicals formed | bond dissociation enthalpy (eV)
- C-H: [c]1noc2nncnc12 + [H] (hydrogen atom) | 5.084
- C-H: [c]1nnc2oncc2n1 + [H] (hydrogen atom) | 4.866